Geometry, computed (gas phase, Å, at the energy minimum)

**CC(C)N1CC[C@H](C(=O)O)C1, C8H15NO2**

Rotational constants (GHz): 2.015, 0.724, 0.649

26
CC(C)N1CC[C@H](C(=O)O)C1
C -0.665 -0.953 -1.127
H -0.410 -2.705 0.099
H -0.537 2.172 2.194
C -1.213 -2.185 -0.423
H -0.169 -2.072 -2.893
C 0.765 2.116 0.414
C 1.005 0.771 2.533
N -0.006 -0.061 -0.169
H -1.992 -1.941 0.296
H 1.823 2.241 0.634
H 1.448 0.953 -1.321
H 0.660 -0.524 -2.804
H 0.354 3.101 0.208
H -1.501 -0.407 -1.594
H 1.217 -0.495 1.141
C 0.535 1.166 -0.772
H -1.642 -2.865 -1.156
H -1.770 0.938 0.483
O 1.597 -0.327 2.035
H 1.179 -1.861 -1.770
C 0.313 -1.370 -2.215
C 0.019 1.454 1.599
H -1.202 -0.364 1.553
O 1.267 1.184 3.631
H -0.195 1.593 -1.473
C -0.880 0.440 0.897

**CC(C)N1CC[C@H](C(F)(F)F)C1, C8H14F3N**

Rotational constants (GHz): 2.000, 0.497, 0.445

26
CC(C)N1CC[C@H](C(F)(F)F)C1
H 0.176 -2.607 0.942
H -0.044 2.938 2.347
H 0.918 1.482 2.556
H -2.370 1.768 0.678
H 1.680 -2.462 0.040
C 0.925 -0.586 0.864
C -0.443 -0.213 -0.943
N -0.288 0.126 0.469
C -1.503 2.237 0.211
C -0.103 -1.707 -1.007
H -1.009 -2.308 -1.007
H -1.451 -0.009 -1.293
F 0.883 -3.379 -2.338
H -1.615 2.172 -0.869
H -0.837 1.412 2.761
C 0.735 -1.971 0.260
H 1.821 -0.101 0.443
C -0.030 1.861 2.182
F -0.079 -1.742 -3.361
F 1.811 -1.436 -2.370
H 0.261 0.362 -1.566
H 1.028 -0.615 1.945
C 0.630 -2.065 -2.269
C -0.229 1.567 0.703
H -1.495 3.292 0.480
H 0.627 1.986 0.143

**CC(C)N1CC[C@H](C2CC2)C1, C10H19N**

Rotational constants (GHz): 2.575, 0.559, 0.483

30
CC(C)N1CC[C@H](C2CC2)C1
C 0.813 2.379 -0.366
H 2.959 2.901 -0.208
C -0.034 0.018 -0.651
C 1.297 2.908 -1.685
H 0.267 -0.358 -1.626
C -0.230 -0.370 1.595
C 1.983 3.317 -0.407
H -0.119 2.795 -0.000
H -2.186 -3.182 -1.453
C 0.924 0.622 1.488
N -0.210 -1.066 0.311
C -1.572 -2.930 1.140
H -1.186 0.166 1.728
H 1.844 0.169 1.849
H 1.842 4.330 -0.063
H -1.309 -1.809 -2.115
H 1.818 2.218 -2.332
H -0.418 -3.139 -1.366
H 2.010 0.635 -0.390
H -0.676 -3.548 1.193
H -0.977 0.581 -0.779
C -1.404 -1.869 0.062
H 0.697 3.646 -2.194
C 1.025 0.931 -0.024
H 0.743 1.523 2.073
H -1.752 -2.495 2.121
H -2.420 -3.569 0.899
C -1.323 -2.534 -1.304
H -0.115 -1.064 2.424
H -2.290 -1.208 0.080

**CC(C)N1CC[C@H](Cc2ccccc2)C1, C14H21N**

Rotational constants (GHz): 1.139, 0.326, 0.272

36
CC(C)N1CC[C@H](Cc2ccccc2)C1
H 2.228 -1.448 2.031
H 2.645 -1.122 -0.977
H -2.965 2.535 -0.024
H -1.694 0.767 1.472
C 0.237 -0.033 0.916
C -2.166 2.633 -0.748
C -0.456 1.641 -2.103
C -1.805 0.147 -0.581
H 0.684 0.605 0.157
H -2.393 4.758 -0.922
H 0.664 2.989 -3.341
C -0.325 -2.136 1.615
C -1.664 -1.426 1.408
H -0.372 -3.197 1.383
N 0.593 -1.436 0.717
H 2.015 -3.517 -0.205
H -0.572 4.996 -2.583
H 2.807 0.156 0.234
H 3.939 -1.189 0.227
C -1.289 -0.033 0.852
H 1.730 -3.823 1.513
C -1.476 1.493 -1.165
H 0.580 0.318 1.905
C -1.845 3.887 -1.253
H 0.008 -2.029 2.661
H -2.888 0.004 -0.579
H -1.375 -0.642 -1.201
C 1.998 -1.725 0.985
C 2.283 -3.208 0.806
H -2.228 -1.364 2.336
H 0.084 0.765 -2.439
C -0.129 2.895 -2.613
H 3.345 -3.402 0.957
C -0.822 4.022 -2.188
H -2.277 -1.965 0.685
C 2.898 -0.914 0.063

**CC(C)N1CCCC1, C7H15N**

Rotational constants (GHz): 3.825, 1.457, 1.131

23
CC(C)N1CCCC1
H -0.393 3.037 -1.243
C 0.435 -1.111 2.115
H 1.336 -2.596 0.800
H 0.451 1.059 1.814
H -0.471 -0.351 -2.631
H -1.270 -1.476 -0.258
H -0.307 -3.007 1.270
C -0.045 0.170 1.434
C 0.045 2.339 -0.530
H -1.488 0.851 -0.719
C 0.352 -2.182 1.007
H -1.132 0.297 1.577
H -0.268 2.644 0.466
H 0.229 -1.803 -1.147
C -0.077 0.613 -2.318
C -0.168 -1.420 -0.211
H 1.131 2.417 -0.591
N 0.260 -0.042 0.021
H -0.515 1.376 -2.961
C -0.393 0.920 -0.862
H 1.461 -0.994 2.457
H -0.177 -1.354 2.980
H 1.004 0.612 -2.469